Deprotonation enthalpies, calculated (gas phase, 298.15 K, ±2 kJ/mol):

CC(=O)NC1CCOC1=O:

ion formed	atom	deprotonation enthalpy (kJ/mol)
CC(=O)[N-]C1CCOC1=O	N	1464
CC(=O)N[C-]1CCOC1=O	C	1495
[CH2-]C(=O)NC1CCOC1=O	C	1545

C=CCC(=O)OCN(C)C:

ion formed	atom	deprotonation enthalpy (kJ/mol)
C=C[CH-]C(=O)OCN(C)C	C	1485

COCOC(=O)C(N)C=O:

ion formed	atom	deprotonation enthalpy (kJ/mol)
COCOC(=O)[C-](N)C=O	C	1403
COCOC(=O)C([NH-])C=O	N	1554